**Conformers (computed, isolated molecules, atoms numbered as in the SMILES, hydrogens last, ±0.1 kcal/mol)**

CC(=O)C[C@H]1CC[C@H](Cc2ccccc2)CC1:

| conformer | shape | relative energy (kcal/mol) |
| --- | --- | --- |
| 1 | C1-C2-C4-C5 165°; C2-C4-C5-C6 168°; C7-C8-C9-C10 65°; C8-C9-C10-C11 -100°; C4 on C5 equatorial; C9 on C8 equatorial | 0.00 |
| 2 | C1-C2-C4-C5 165°; C2-C4-C5-C6 167°; C7-C8-C9-C10 174°; C8-C9-C10-C11 103°; C4 on C5 equatorial; C9 on C8 equatorial | 0.01 |
| 3 | C1-C2-C4-C5 62°; C2-C4-C5-C6 59°; C7-C8-C9-C10 176°; C8-C9-C10-C11 104°; C4 on C5 equatorial; C9 on C8 equatorial | 0.65 |
| 4 | C1-C2-C4-C5 167°; C2-C4-C5-C6 169°; C7-C8-C9-C10 -63°; C8-C9-C10-C11 90°; C4 on C5 equatorial; C9 on C8 equatorial | 0.77 |
| 5 | C1-C2-C4-C5 105°; C2-C4-C5-C6 -56°; C7-C8-C9-C10 176°; C8-C9-C10-C11 106°; C4 on C5 equatorial; C9 on C8 equatorial | 1.86 |

C#CCCN(C=O)CO:

| conformer | shape | relative energy (kcal/mol) |
| --- | --- | --- |
| 1 | C2-C3-C4-N5 -63°; C3-C4-N5-C6 90°; C4-N5-C6-O7 -163°; C4-N5-C8-O9 89°; N5-C8-O9-H18 69° | 0.00 |
| 2 | C2-C3-C4-N5 178°; C3-C4-N5-C6 95°; C4-N5-C6-O7 -166°; C4-N5-C8-O9 95°; N5-C8-O9-H18 70° | 0.42 |
| 3 | C2-C3-C4-N5 62°; C3-C4-N5-C6 79°; C4-N5-C6-O7 -1°; C4-N5-C8-O9 -69°; N5-C8-O9-H18 -63° | 0.69 |
| 4 | C2-C3-C4-N5 -180°; C3-C4-N5-C6 81°; C4-N5-C6-O7 1°; C4-N5-C8-O9 69°; N5-C8-O9-H18 67° | 1.64 |
| 5 | C2-C3-C4-N5 -178°; C3-C4-N5-C6 -84°; C4-N5-C6-O7 1°; C4-N5-C8-O9 69°; N5-C8-O9-H18 63° | 1.70 |

CC(=O)[C@@]1(O)CN[C@]2(S(N)(=O)=O)CC[C@@](C)(NO)[C@@H]12:

| conformer | shape | relative energy (kcal/mol) |
| --- | --- | --- |
| 1 | C1-C2-C4-O5 -89°; C2-C4-O5-H23 -58°; N7-C8-S9-N10 -165°; C8-S9-N10-H27 151°; C14-C15-N17-O18 -73°; hydrogen bond N17-H···O3 1.99 Å | 0.00 |
| 2 | C1-C2-C4-O5 -86°; C2-C4-O5-H23 -61°; N7-C8-S9-N10 80°; C8-S9-N10-H27 -148°; C14-C15-N17-O18 -46°; hydrogen bond N7-H···O12 2.29 Å; hydrogen bond N17-H···O3 2.18 Å; hydrogen bond O18-H···O11 2.19 Å | 0.75 |
| 3 | C1-C2-C4-O5 -3°; C2-C4-O5-H23 -72°; N7-C8-S9-N10 34°; C8-S9-N10-H27 93°; C14-C15-N17-O18 176°; hydrogen bond N10-H···O3 1.96 Å; hydrogen bond N17-H···O12 2.04 Å | 3.75 |
| 4 | C1-C2-C4-O5 1°; C2-C4-O5-H23 179°; N7-C8-S9-N10 35°; C8-S9-N10-H27 -142°; C14-C15-N17-O18 176°; hydrogen bond N10-H···O3 1.95 Å; hydrogen bond N17-H···O12 2.01 Å | 3.80 |
| 5 | C1-C2-C4-O5 -174°; C2-C4-O5-H23 -3°; N7-C8-S9-N10 -67°; C8-S9-N10-H27 -103°; C14-C15-N17-O18 -62°; hydrogen bond O5-H···O3 1.85 Å; hydrogen bond N17-H···O11 2.02 Å | 4.82 |

CC(=O)[C@@]1(O)CN[C@]2(S(N)(=O)=O)CC[C@@](C)(NO)[C@H]12:

| conformer | shape | relative energy (kcal/mol) |
| --- | --- | --- |
| 1 | C1-C2-C4-O5 173°; C2-C4-O5-H23 8°; N7-C8-S9-N10 -58°; C8-S9-N10-H27 -73°; C14-C15-N17-O18 -50°; hydrogen bond O5-H···O3 1.94 Å; hydrogen bond N17-H···O11 2.12 Å | 0.00 |
| 2 | C1-C2-C4-O5 173°; C2-C4-O5-H23 9°; N7-C8-S9-N10 176°; C8-S9-N10-H27 -96°; C14-C15-N17-O18 164°; hydrogen bond O5-H···O3 1.94 Å | 2.18 |
| 3 | C1-C2-C4-O5 172°; C2-C4-O5-H23 11°; N7-C8-S9-N10 -58°; C8-S9-N10-H27 53°; C14-C15-N17-O18 22°; hydrogen bond O5-H···O3 1.95 Å; hydrogen bond O18-H···O12 1.88 Å | 2.40 |
| 4 | C1-C2-C4-O5 171°; C2-C4-O5-H23 9°; N7-C8-S9-N10 66°; C8-S9-N10-H27 -122°; C14-C15-N17-O18 168°; hydrogen bond O5-H···O3 1.94 Å; hydrogen bond N17-H···O11 2.11 Å | 3.61 |
| 5 | C1-C2-C4-O5 -8°; C2-C4-O5-H23 159°; N7-C8-S9-N10 -62°; C8-S9-N10-H27 -105°; C14-C15-N17-O18 170°; hydrogen bond O5-H···N7 2.22 Å; hydrogen bond N17-H···O11 2.16 Å | 5.05 |

C=C/C=C(/Cl)C(=O)OC(F)(F)F:

| conformer | shape | relative energy (kcal/mol) |
| --- | --- | --- |
| 1 | C1-C2-C3-C4 -180°; C3-C4-C6-O7 -1°; C4-C6-O8-C9 -180°; C6-O8-C9-F10 -62° | 0.00 |
| 2 | C1-C2-C3-C4 -180°; C3-C4-C6-O7 180°; C4-C6-O8-C9 -180°; C6-O8-C9-F10 -62° | 1.24 |
| 3 | C1-C2-C3-C4 -44°; C3-C4-C6-O7 130°; C4-C6-O8-C9 173°; C6-O8-C9-F10 -58° | 5.54 |
| 4 | C1-C2-C3-C4 45°; C3-C4-C6-O7 55°; C4-C6-O8-C9 -177°; C6-O8-C9-F10 60° | 5.89 |

C=C/C=C(\Cl)C(=O)OC(F)(F)F:

| conformer | shape | relative energy (kcal/mol) |
| --- | --- | --- |
| 1 | C1-C2-C3-C4 180°; C3-C4-C6-O7 180°; C4-C6-O8-C9 -180°; C6-O8-C9-F10 61° | 0.00 |
| 2 | C1-C2-C3-C4 180°; C3-C4-C6-O7 -1°; C4-C6-O8-C9 180°; C6-O8-C9-F10 180° | 0.13 |
| 3 | C1-C2-C3-C4 16°; C3-C4-C6-O7 -176°; C4-C6-O8-C9 -178°; C6-O8-C9-F10 179° | 4.07 |
| 4 | C1-C2-C3-C4 14°; C3-C4-C6-O7 1°; C4-C6-O8-C9 180°; C6-O8-C9-F10 -61° | 4.11 |